Calculated bonds broken and formed (isolated molecules, 298.15 K, bond dissociation enthalpies in kcal/mol, ±0.5 kcal/mol)

NC1CCC(N)C1 + F (hydrogen fluoride) → NC1CCC(F)C1 + N (ammonia): ΔH -0.1 kcal/mol
  broken: C-N in NC1CCC(N)C1 83.4, F-H in F (hydrogen fluoride) 136.3
  formed: C-F in NC1CCC(F)C1 112.6, N-H in N (ammonia) 107.2

OCC1CCC(CO)C1 + ClCl (chlorine) → OCC1CC(Cl)C(CO)C1 + Cl (hydrogen chloride): ΔH -34.3 kcal/mol
  broken: C-H in OCC1CCC(CO)C1 96.6, Cl-Cl in ClCl (chlorine) 57.8
  formed: C-Cl in OCC1CC(Cl)C(CO)C1 85.7, H-Cl in Cl (hydrogen chloride) 103.0